**Bond dissociation enthalpies, computed (isolated molecules, 298.15 K, ±0.6 kcal/mol)**

CN(C)CC(=O)c1cccc([N+](=O)[O-])c1:

| bond | radicals formed | bond dissociation enthalpy (kcal/mol) |
| --- | --- | --- |
| C-H | CN(C)CC(=O)c1cc[c]c([N+](=O)[O-])c1 + [H] | 115.5 |
| C-H | CN(C)CC(=O)c1c[c]cc([N+](=O)[O-])c1 + [H] | 113.4 |
| C-H | CN(C)CC(=O)c1[c]ccc([N+](=O)[O-])c1 + [H] | 112.6 |
| C-H | CN(C)CC(=O)c1[c]c([N+](=O)[O-])ccc1 + [H] | 111.6 |
| C-C | CN(C)C[C]=O + O=[N+]([O-])c1c[c]ccc1 | 96.7 |
| C-H | [CH2]N(C)CC(=O)c1cccc([N+](=O)[O-])c1 + [H] | 94.4 |
| C-N | [CH3] + C[N]CC(=O)c1cccc([N+](=O)[O-])c1 | 79.9 |
| C-C | [CH2]N(C)C + O=[C]c1cccc([N+](=O)[O-])c1 | 76.6 |
| C-H | CN(C)[CH]C(=O)c1cccc([N+](=O)[O-])c1 + [H] | 76.0 |
| C-N | CN(C)CC(=O)c1c[c]ccc1 + O=[N+][O-] | 73.3 |
| C-N | C[N]C + [CH2]C(=O)c1cccc([N+](=O)[O-])c1 | 73.2 |

CN(C)CC(=O)c1ccccc1:

| bond | radicals formed | bond dissociation enthalpy (kcal/mol) |
| --- | --- | --- |
| C-H | CN(C)CC(=O)c1c[c]ccc1 + [H] | 112.6 |
| C-H | CN(C)CC(=O)c1cc[c]cc1 + [H] | 112.6 |
| C-H | CN(C)CC(=O)c1[c]cccc1 + [H] | 111.7 |
| C-C | CN(C)C[C]=O + [c]1ccccc1 | 96.0 |
| C-H | [CH2]N(C)CC(=O)c1ccccc1 + [H] | 92.7 |
| C-N | [CH3] + C[N]CC(=O)c1ccccc1 | 78.8 |
| C-H | CN(C)[CH]C(=O)c1ccccc1 + [H] | 77.2 |
| C-C | [CH2]N(C)C + O=[C]c1ccccc1 | 74.6 |
| C-N | C[N]C + [CH2]C(=O)c1ccccc1 | 72.8 |

CN(C)c1cccc(C(=O)CBr)c1:

| bond | radicals formed | bond dissociation enthalpy (kcal/mol) |
| --- | --- | --- |
| C-H | CN(C)c1cc[c]c(C(=O)CBr)c1 + [H] | 113.0 |
| C-H | CN(C)c1c[c]cc(C(=O)CBr)c1 + [H] | 112.6 |
| C-H | CN(C)c1[c]ccc(C(=O)CBr)c1 + [H] | 111.4 |
| C-H | CN(C)c1[c]c(C(=O)CBr)ccc1 + [H] | 110.5 |
| C-C | CN(C)c1c[c]ccc1 + O=[C]CBr | 97.7 |
| C-N | C[N]C + O=C(CBr)c1c[c]ccc1 | 95.6 |
| C-H | CN(C)c1cccc(C(=O)[CH]Br)c1 + [H] | 91.7 |
| C-H | [CH2]N(C)c1cccc(C(=O)CBr)c1 + [H] | 90.3 |
| C-C | CN(C)c1cccc([C]=O)c1 + [CH2]Br | 81.3 |
| C-N | [CH3] + C[N]c1cccc(C(=O)CBr)c1 | 71.0 |
| C-Br | [CH2]C(=O)c1cccc(N(C)C)c1 + [Br] | 62.6 |

CN(C)c1cccc(C(=O)CC(=O)O)c1:

| bond | radicals formed | bond dissociation enthalpy (kcal/mol) |
| --- | --- | --- |
| C-H | CN(C)c1cc[c]c(C(=O)CC(=O)O)c1 + [H] | 113.2 |
| C-H | CN(C)c1c[c]cc(C(=O)CC(=O)O)c1 + [H] | 112.8 |
| C-H | CN(C)c1[c]ccc(C(=O)CC(=O)O)c1 + [H] | 111.5 |
| C-H | CN(C)c1[c]c(C(=O)CC(=O)O)ccc1 + [H] | 111.3 |
| O-H | CN(C)c1cccc(C(=O)CC([O])=O)c1 + [H] | 110.9 |
| C-O | CN(C)c1cccc(C(=O)C[C]=O)c1 + [OH] | 110.0 |
| C-C | CN(C)c1c[c]ccc1 + O=[C]CC(=O)O | 100.5 |
| C-N | C[N]C + O=C(O)CC(=O)c1c[c]ccc1 | 96.3 |
| C-H | CN(C)c1cccc(C(=O)[CH]C(=O)O)c1 + [H] | 91.1 |
| C-H | [CH2]N(C)c1cccc(C(=O)CC(=O)O)c1 + [H] | 90.9 |
| C-C | [CH2]C(=O)c1cccc(N(C)C)c1 + O=[C]O | 86.1 |
| C-C | CN(C)c1cccc([C]=O)c1 + [CH2]C(=O)O | 79.3 |
| C-N | [CH3] + C[N]c1cccc(C(=O)CC(=O)O)c1 | 71.8 |

CN(C)c1cccc(C(=O)CC(F)(F)F)c1:

| bond | radicals formed | bond dissociation enthalpy (kcal/mol) |
| --- | --- | --- |
| C-F | CN(C)c1cccc(C(=O)C[C](F)F)c1 + [F] | 126.5 |
| C-H | CN(C)c1cc[c]c(C(=O)CC(F)(F)F)c1 + [H] | 112.8 |
| C-H | CN(C)c1c[c]cc(C(=O)CC(F)(F)F)c1 + [H] | 112.6 |
| C-H | CN(C)c1[c]ccc(C(=O)CC(F)(F)F)c1 + [H] | 111.5 |
| C-H | CN(C)c1[c]c(C(=O)CC(F)(F)F)ccc1 + [H] | 111.0 |
| C-C | CN(C)c1c[c]ccc1 + O=[C]CC(F)(F)F | 99.1 |
| C-H | CN(C)c1cccc(C(=O)[CH]C(F)(F)F)c1 + [H] | 98.2 |
| C-N | C[N]C + O=C(CC(F)(F)F)c1c[c]ccc1 | 96.0 |
| C-C | [CH2]C(=O)c1cccc(N(C)C)c1 + F[C](F)F | 92.1 |
| C-H | [CH2]N(C)c1cccc(C(=O)CC(F)(F)F)c1 + [H] | 90.3 |
| C-C | CN(C)c1cccc([C]=O)c1 + [CH2]C(F)(F)F | 83.6 |
| C-N | [CH3] + C[N]c1cccc(C(=O)CC(F)(F)F)c1 | 71.1 |

CN(C)c1cccc(C(=O)CC(N)=O)c1:

| bond | radicals formed | bond dissociation enthalpy (kcal/mol) |
| --- | --- | --- |
| N-H | CN(C)c1cccc(C(=O)CC([NH])=O)c1 + [H] | 113.9 |
| C-H | CN(C)c1cc[c]c(C(=O)CC(N)=O)c1 + [H] | 113.2 |
| C-H | CN(C)c1c[c]cc(C(=O)CC(N)=O)c1 + [H] | 112.2 |
| C-H | CN(C)c1[c]ccc(C(=O)CC(N)=O)c1 + [H] | 111.4 |
| C-H | CN(C)c1[c]c(C(=O)CC(N)=O)ccc1 + [H] | 111.0 |
| C-N | CN(C)c1cccc(C(=O)C[C]=O)c1 + [NH2] | 101.4 |
| C-C | CN(C)c1c[c]ccc1 + NC(=O)C[C]=O | 100.2 |
| C-N | C[N]C + NC(=O)CC(=O)c1c[c]ccc1 | 95.7 |
| C-H | CN(C)c1cccc(C(=O)[CH]C(N)=O)c1 + [H] | 91.2 |
| C-H | [CH2]N(C)c1cccc(C(=O)CC(N)=O)c1 + [H] | 90.6 |
| C-C | [CH2]C(=O)c1cccc(N(C)C)c1 + N[C]=O | 82.8 |
| C-C | CN(C)c1cccc([C]=O)c1 + [CH2]C(N)=O | 81.9 |
| C-N | [CH3] + C[N]c1cccc(C(=O)CC(N)=O)c1 | 70.9 |

CN(C)c1cccc(C(=O)CC2CC2)c1:

| bond | radicals formed | bond dissociation enthalpy (kcal/mol) |
| --- | --- | --- |
| C-H | CN(C)c1cc[c]c(C(=O)CC2CC2)c1 + [H] | 112.8 |
| C-H | CN(C)c1c[c]cc(C(=O)CC2CC2)c1 + [H] | 112.3 |
| C-H | CN(C)c1[c]ccc(C(=O)CC2CC2)c1 + [H] | 111.3 |
| C-H | CN(C)c1[c]c(C(=O)CC2CC2)ccc1 + [H] | 110.8 |
| C-H | CN(C)c1cccc(C(=O)CC2[CH]C2)c1 + [H] | 108.7 |
| C-H | CN(C)c1cccc(C(=O)C[C]2CC2)c1 + [H] | 106.1 |
| C-C | CN(C)c1c[c]ccc1 + O=[C]CC1CC1 | 98.0 |
| C-N | C[N]C + O=C(CC1CC1)c1c[c]ccc1 | 95.1 |
| C-C | [CH2]C(=O)c1cccc(N(C)C)c1 + [CH]1CC1 | 92.6 |
| C-H | [CH2]N(C)c1cccc(C(=O)CC2CC2)c1 + [H] | 90.3 |
| C-H | CN(C)c1cccc(C(=O)[CH]C2CC2)c1 + [H] | 87.9 |
| C-C | CN(C)c1cccc([C]=O)c1 + [CH2]C1CC1 | 80.9 |
| C-N | [CH3] + C[N]c1cccc(C(=O)CC2CC2)c1 | 70.4 |

CN(C)c1cccc(C(=O)CC=O)c1:

| bond | radicals formed | bond dissociation enthalpy (kcal/mol) |
| --- | --- | --- |
| C-H | CN(C)c1cc[c]c(C(=O)CC=O)c1 + [H] | 113.3 |
| C-H | CN(C)c1c[c]cc(C(=O)CC=O)c1 + [H] | 112.3 |
| C-H | CN(C)c1[c]ccc(C(=O)CC=O)c1 + [H] | 111.4 |
| C-H | CN(C)c1[c]c(C(=O)CC=O)ccc1 + [H] | 110.6 |
| C-C | CN(C)c1c[c]ccc1 + O=[C]CC=O | 99.4 |
| C-N | C[N]C + O=CCC(=O)c1c[c]ccc1 | 95.6 |
| C-H | [CH2]N(C)c1cccc(C(=O)CC=O)c1 + [H] | 90.1 |
| C-H | CN(C)c1cccc(C(=O)[CH]C=O)c1 + [H] | 89.7 |
| C-H | CN(C)c1cccc(C(=O)C[C]=O)c1 + [H] | 89.7 |
| C-C | [CH2]C(=O)c1cccc(N(C)C)c1 + [CH]=O | 76.7 |
| C-C | CN(C)c1cccc([C]=O)c1 + [CH2]C=O | 75.9 |
| C-N | [CH3] + C[N]c1cccc(C(=O)CC=O)c1 | 71.0 |